## Calculated geometry and vibrations (gas phase, Å, at the energy minimum)

### OC/C=C/C=C\c1ccc(C(F)(F)F)cc1, C12H11F3O

Harmonic vibrations (cm^-1): 2, 29, 53, 54, 87, 134, 155, 198, 201, 250, 268, 302, 315, 351, 374, 408, 414, 477, 532, 567, 584, 605, 637, 654, 696, 734, 760, 780, 823, 831, 859, 878, 941, 978, 981, 995, 998, 1024, 1036, 1089, 1104, 1129, 1134, 1176, 1205, 1206, 1210, 1219, 1248, 1289, 1324, 1332, 1346, 1359, 1386, 1417, 1434, 1453, 1500, 1556, 1615, 1653, 1666, 1705, 3004, 3073, 3142, 3147, 3167, 3185, 3189, 3197, 3211, 3215, 3837
Zero-point energy: 539 kJ/mol
Entropy at 298.15 K (vibrations below 60 cm^-1 counted as 60): 517.4 J/(mol K)
Rotational constants (GHz): 0.968, 0.215, 0.187

27
C12H11F3O
O -0.7267 0.5985 -3.8629
C -2.0605 0.1341 -3.8529
C -2.5844 -0.1994 -2.4908
C -1.8638 -0.1403 -1.3631
C -2.4259 -0.4509 -0.0609
C -1.7713 -0.4888 1.1151
C -0.3316 -0.2926 1.3387
C 0.0885 0.4085 2.4734
C 1.4358 0.6188 2.7297
C 2.3878 0.1101 1.8546
C 3.8467 0.3601 2.0879
F 4.5884 -0.7191 1.8103
F 4.3084 1.3523 1.3109
F 4.1045 0.7061 3.3529
C 1.9925 -0.6133 0.7339
C 0.6437 -0.8163 0.4820
H -0.7020 1.4460 -3.4141
H -2.7309 0.8559 -4.3320
H -2.0690 -0.7606 -4.4768
H -3.6233 -0.5126 -2.4483
H -0.8271 0.1628 -1.4220
H -3.4946 -0.6331 -0.0399
H -2.3603 -0.6527 2.0098
H -0.6529 0.7999 3.1569
H 1.7455 1.1672 3.6067
H 2.7368 -1.0297 0.0703
H 0.3457 -1.4108 -0.3692

### OC/C=C/C=C/c1ccc(F)cc1, C11H11FO

Harmonic vibrations (cm^-1): 18, 48, 61, 79, 146, 187, 206, 259, 274, 327, 373, 399, 422, 435, 463, 519, 543, 580, 647, 721, 790, 812, 825, 849, 870, 888, 952, 952, 965, 974, 1016, 1032, 1048, 1114, 1117, 1168, 1179, 1199, 1236, 1256, 1272, 1312, 1321, 1325, 1334, 1351, 1383, 1422, 1447, 1513, 1551, 1634, 1654, 1669, 1700, 3022, 3095, 3136, 3141, 3152, 3161, 3183, 3197, 3218, 3218, 3834
Zero-point energy: 504 kJ/mol
Entropy at 298.15 K (vibrations below 60 cm^-1 counted as 60): 466.1 J/(mol K)
Rotational constants (GHz): 3.734, 0.215, 0.206

24
C11H11FO
O -3.5504 1.1567 3.9892
C -2.6316 0.0853 3.8035
C -2.2302 -0.0631 2.3741
C -0.9612 0.0264 1.9487
C -0.5595 -0.1001 0.5634
C 0.7212 -0.0092 0.1636
C 1.2222 -0.1129 -1.2063
C 0.3968 -0.3886 -2.3042
C 0.9146 -0.4713 -3.5872
C 2.2733 -0.2750 -3.7714
F 2.7760 -0.3532 -5.0138
C 3.1251 -0.0033 -2.7191
C 2.5879 0.0735 -1.4399
H -3.1481 1.9480 3.6251
H -1.7436 0.2173 4.4282
H -3.1583 -0.8015 4.1526
H -3.0300 -0.2280 1.6596
H -0.1727 0.1994 2.6754
H -1.3512 -0.2697 -0.1574
H 1.4777 0.1653 0.9223
H -0.6629 -0.5432 -2.1611
H 0.2857 -0.6839 -4.4386
H 4.1785 0.1445 -2.9031
H 3.2406 0.2864 -0.6037

### OC/C=C\C=C/c1ccc(F)cc1, C11H11FO

Harmonic vibrations (cm^-1): 29, 44, 56, 89, 136, 196, 217, 291, 311, 328, 403, 421, 428, 444, 501, 546, 584, 641, 680, 723, 768, 773, 814, 833, 850, 870, 949, 964, 981, 987, 1000, 1023, 1034, 1065, 1112, 1126, 1178, 1204, 1216, 1250, 1267, 1280, 1319, 1332, 1352, 1392, 1421, 1436, 1477, 1518, 1550, 1627, 1645, 1658, 1694, 3048, 3094, 3152, 3158, 3175, 3181, 3184, 3198, 3216, 3217, 3837
Zero-point energy: 505 kJ/mol
Entropy at 298.15 K (vibrations below 60 cm^-1 counted as 60): 460.9 J/(mol K)
Rotational constants (GHz): 2.503, 0.275, 0.256

24
C11H11FO
O 1.3387 0.2555 -4.8083
C 0.6330 0.9331 -3.7739
C -0.0430 -0.0288 -2.8519
C 0.1191 -0.1084 -1.5196
C 1.0260 0.7016 -0.7221
C 1.0593 0.7584 0.6234
C 0.1289 0.1242 1.5671
C 0.6237 -0.3846 2.7731
C -0.2134 -0.9901 3.7000
C -1.5648 -1.0653 3.4148
F -2.3848 -1.6423 4.3079
C -2.1014 -0.5515 2.2490
C -1.2473 0.0451 1.3295
H 1.9393 -0.3653 -4.3910
H 1.2935 1.6126 -3.2332
H -0.1108 1.5413 -4.2874
H -0.7140 -0.7295 -3.3347
H -0.4488 -0.8619 -0.9880
H 1.7804 1.2688 -1.2518
H 1.8665 1.3219 1.0775
H 1.6826 -0.3126 2.9824
H 0.1629 -1.3937 4.6280
H -3.1661 -0.6088 2.0787
H -1.6595 0.4804 0.4306

### OC/C=C/C=C\c1cccs1, C9H10OS

Harmonic vibrations (cm^-1): 32, 62, 67, 108, 176, 195, 234, 268, 329, 420, 435, 459, 532, 555, 591, 630, 709, 754, 770, 798, 851, 862, 871, 919, 953, 975, 1015, 1042, 1061, 1092, 1102, 1136, 1145, 1198, 1244, 1280, 1298, 1325, 1366, 1393, 1420, 1442, 1478, 1512, 1564, 1642, 1696, 3021, 3094, 3150, 3152, 3164, 3173, 3215, 3228, 3256, 3834
Zero-point energy: 438 kJ/mol
Entropy at 298.15 K (vibrations below 60 cm^-1 counted as 60): 440.9 J/(mol K)
Rotational constants (GHz): 2.315, 0.369, 0.338

21
C9H10OS
O 3.3255 -2.2982 -1.7543
C 2.2175 -1.4618 -2.0692
C 0.9903 -1.8578 -1.3179
C 0.3502 -1.0424 -0.4660
C -0.8131 -1.4501 0.2975
C -1.5757 -0.6615 1.0810
C -1.4505 0.7809 1.2459
C -1.0864 1.7521 0.3435
C -1.1227 3.0616 0.8884
C -1.5200 3.0736 2.1957
S -1.8535 1.4968 2.7639
H 3.4478 -2.2679 -0.8031
H 2.0694 -1.5803 -3.1416
H 2.4504 -0.4109 -1.8746
H 0.6327 -2.8709 -1.4706
H 0.7270 -0.0369 -0.3180
H -1.0688 -2.5022 0.2492
H -2.3654 -1.1343 1.6522
H -0.8462 1.5348 -0.6857
H -0.8767 3.9538 0.3341
H -1.6317 3.9216 2.8495